Bond lengths and angles of C1C[C@H]2CCO[C@@]2(CO[C@@H]2C[C@H]3CCN[C@H]3N2)C1 (calculated, isolated molecules, atoms numbered as in the SMILES, hydrogens last):

| bond | length (Å) |
| --- | --- |
| C1-C2 | 1.529 |
| C2-C3 | 1.534 |
| C3-C4 | 1.535 |
| C4-C5 | 1.519 |
| C5-O6 | 1.424 |
| O6-C7 | 1.430 |
| C7-C8 | 1.515 |
| C8-O9 | 1.411 |
| O9-C10 | 1.431 |
| C10-C11 | 1.520 |
| C11-C12 | 1.536 |
| C12-C13 | 1.533 |
| C13-C14 | 1.523 |
| C14-N15 | 1.463 |
| N15-C16 | 1.456 |
| C16-N17 | 1.473 |
| C7-C18 | 1.531 |
| C18-C1 | 1.528 |
| C7-C3 | 1.555 |
| N17-C10 | 1.430 |
| C16-C12 | 1.550 |

| angle | value (degrees) |
| --- | --- |
| C2-C1-C18 | 102.4 |
| C1-C2-C3 | 103.8 |
| C2-C3-C4 | 113.8 |
| C2-C3-C7 | 105.1 |
| C4-C3-C7 | 103.7 |
| C3-C4-C5 | 103.2 |
| C4-C5-O6 | 104.3 |
| C5-O6-C7 | 108.3 |
| O6-C7-C8 | 109.8 |
| O6-C7-C18 | 108.4 |
| O6-C7-C3 | 106.3 |
| C8-C7-C18 | 111.9 |
| C8-C7-C3 | 114.0 |
| C18-C7-C3 | 106.1 |